# Calculated heats of reaction (isolated molecules, 298.15 K, machine-learned potential, ±4 kJ/mol)

reaction	reaction enthalpy (kJ/mol)
c1ccc(COC2Cc3[nH]cnc3S2)cc1 + chlorine, ClCl ⇌ ClC(OC1Cc2[nH]cnc2S1)c1ccccc1 + hydrogen chloride, Cl	-136
c1ccc(COC2Cc3[nH]cnc3S2)cc1 + chlorine, ClCl ⇌ Clc1nc2c([nH]1)CC(OCc1ccccc1)S2 + hydrogen chloride, Cl	-116
c1ccc(CSc2ccccn2)cc1 + nitric acid, O[N+](=O)[O-] ⇌ O=[N+]([O-])c1cccc(SCc2ccccc2)n1 + water, O	-127
c1ccc(CSc2ccccn2)cc1 + methane, C ⇌ 2-methylthiopyridine, CSc1ccccn1 + toluene, Cc1ccccc1	13
c1ccc(Cc2ccnc3c2CCCCS3)cc1 + chlorine, ClCl ⇌ Clc1ccccc1Cc1ccnc2c1CCCCS2 + hydrogen chloride, Cl	-125
c1ccc(Cc2ccnc3c2CCCCS3)cc1 + chlorine, ClCl ⇌ Clc1ccc(Cc2ccnc3c2CCCCS3)cc1 + hydrogen chloride, Cl	-123